Calculated deprotonation enthalpies (isolated molecules, 298.15 K, ±0.6 kcal/mol)

CS(=O)(=O)CC(=O)c1cccc(CN)c1:

{"ion_formed": "CS(=O)(=O)[CH-]C(=O)c1cccc(CN)c1", "atom": "C", "deprotonation_enthalpy_kcal_per_mol": 337.8}
{"ion_formed": "[CH2-]S(=O)(=O)CC(=O)c1cccc(CN)c1", "atom": "C", "deprotonation_enthalpy_kcal_per_mol": 356.9}
{"ion_formed": "CS(=O)(=O)CC(=O)c1cccc(C[NH-])c1", "atom": "N", "deprotonation_enthalpy_kcal_per_mol": 381.9}

C=C(C=CC(N)=O)c1ccncc1:

{"ion_formed": "C=C(C=CC([NH-])=O)c1ccncc1", "atom": "N", "deprotonation_enthalpy_kcal_per_mol": 353.0}

NC(=O)CCc1cccc(C=O)c1:

{"ion_formed": "[NH-]C(=O)CCc1cccc(C=O)c1", "atom": "N", "deprotonation_enthalpy_kcal_per_mol": 352.3}
{"ion_formed": "NC(=O)[CH-]Cc1cccc(C=O)c1", "atom": "C", "deprotonation_enthalpy_kcal_per_mol": 363.7}